# Bond dissociation enthalpies, computed (gas phase, 298.15 K, some bonds left out, ±0.5 kcal/mol)

## CSC(O)(C#N)CS

| bond | radicals formed | bond dissociation enthalpy (kcal/mol) |
| --- | --- | --- |
| C-C | CS[C](O)CS + [C]#N | 107.6 |
| O-H | CSC([O])(C#N)CS + [H] (hydrogen atom) | 103.5 |
| C-H | [CH2]SC(O)(C#N)CS + [H] (hydrogen atom) | 96.4 |
| C-H | CSC(O)(C#N)[CH]S + [H] (hydrogen atom) | 95.6 |
| S-H | CSC(O)(C#N)C[S] + [H] (hydrogen atom) | 87.4 |
| C-O | CS[C](C#N)CS + [OH] (hydroxyl radical) | 79.8 |
| C-S | [CH3] (methyl radical) + N#CC(O)([S])CS | 78.1 |
| C-S | [CH2]C(O)(C#N)SC + [SH] (sulfanyl radical) | 77.1 |
| C-C | CS[C](O)C#N + [CH2]S | 71.5 |
| C-S | C[S] + N#C[C](O)CS | 60.5 |

## Cc1ccc(C=CC2CC2C)cc1

| bond | radicals formed | bond dissociation enthalpy (kcal/mol) |
| --- | --- | --- |
| C-C | Cc1cc[c]cc1 + [CH]=CC1CC1C | 117.6 |
| C-H | Cc1[c]cc(C=CC2CC2C)cc1 + [H] (hydrogen atom) | 112.4 |
| C-H | Cc1c[c]c(C=CC2CC2C)cc1 + [H] (hydrogen atom) | 112.2 |
| C-C | [CH]=Cc1ccc(C)cc1 + CC1[CH]C1 | 110.2 |
| C-H | Cc1ccc(C=CC2[CH]C2C)cc1 + [H] (hydrogen atom) | 108.5 |
| C-H | Cc1ccc(C=[C]C2CC2C)cc1 + [H] (hydrogen atom) | 106.1 |
| C-H | C[C]1CC1C=Cc1ccc(C)cc1 + [H] (hydrogen atom) | 106.0 |
| C-C | [CH3] (methyl radical) + CC1CC1C=Cc1cc[c]cc1 | 103.4 |
| C-H | Cc1ccc([C]=CC2CC2C)cc1 + [H] (hydrogen atom) | 103.3 |
| C-C | Cc1ccc(C=CC2[CH]C2)cc1 + [CH3] (methyl radical) | 98.7 |
| C-H | [CH2]C1CC1C=Cc1ccc(C)cc1 + [H] (hydrogen atom) | 97.9 |
| C-H | Cc1ccc(C=C[C]2CC2C)cc1 + [H] (hydrogen atom) | 90.1 |
| C-H | [CH2]c1ccc(C=CC2CC2C)cc1 + [H] (hydrogen atom) | 87.9 |

## CS(=O)(=O)c1cccc(CO)n1

| bond | radicals formed | bond dissociation enthalpy (kcal/mol) |
| --- | --- | --- |
| C-H | CS(=O)(=O)c1[c]ccc(CO)n1 + [H] (hydrogen atom) | 116.6 |
| C-H | CS(=O)(=O)c1cc[c]c(CO)n1 + [H] (hydrogen atom) | 113.9 |
| C-H | CS(=O)(=O)c1c[c]cc(CO)n1 + [H] (hydrogen atom) | 112.8 |
| O-H | CS(=O)(=O)c1cccc(C[O])n1 + [H] (hydrogen atom) | 106.0 |
| C-H | [CH2]S(=O)(=O)c1cccc(CO)n1 + [H] (hydrogen atom) | 104.7 |
| C-C | CS(=O)(=O)c1ccc[c]n1 + [CH2]O | 98.3 |
| C-O | [CH2]c1cccc(S(C)(=O)=O)n1 + [OH] (hydroxyl radical) | 83.9 |
| C-H | CS(=O)(=O)c1cccc([CH]O)n1 + [H] (hydrogen atom) | 79.4 |
| C-S | C[S](=O)=O + OCc1ccc[c]n1 | 76.8 |
| C-S | [CH3] (methyl radical) + O=[S](=O)c1cccc(CO)n1 | 72.9 |

## COC(=O)C(O)C(N)=O

| bond | radicals formed | bond dissociation enthalpy (kcal/mol) |
| --- | --- | --- |
| N-H | COC(=O)C(O)C([NH])=O + [H] (hydrogen atom) | 115.6 |
| O-H | COC(=O)C([O])C(N)=O + [H] (hydrogen atom) | 110.0 |
| C-N | COC(=O)C(O)[C]=O + [NH2] (amino radical) | 102.8 |
| C-H | [CH2]OC(=O)C(O)C(N)=O + [H] (hydrogen atom) | 100.9 |
| C-O | C[O] (methoxy radical) + NC(=O)C(O)[C]=O | 100.7 |
| C-O | [CH3] (methyl radical) + NC(=O)C(O)C([O])=O | 89.7 |
| C-O | COC(=O)[CH]C(N)=O + [OH] (hydroxyl radical) | 87.5 |
| C-C | CO[C]=O + NC(=O)[CH]O | 78.3 |
| C-H | COC(=O)[C](O)C(N)=O + [H] (hydrogen atom) | 77.7 |
| C-C | COC(=O)[CH]O + N[C]=O | 72.6 |

## CCC(C)(C[N+](=O)[O-])C1(N)CC(C)(N)Cc2nonc21

| bond | radicals formed | bond dissociation enthalpy (kcal/mol) |
| --- | --- | --- |
| C-H | [CH2]C1(N)Cc2nonc2C(N)(C(C)(CC)C[N+](=O)[O-])C1 + [H] (hydrogen atom) | 102.9 |
| N-H | CCC(C)(C[N+](=O)[O-])C1(N)CC(C)([NH])Cc2nonc21 + [H] (hydrogen atom) | 102.2 |
| C-H | [CH2]C(CC)(C[N+](=O)[O-])C1(N)CC(C)(N)Cc2nonc21 + [H] (hydrogen atom) | 102.2 |
| N-H | CCC(C)(C[N+](=O)[O-])C1([NH])CC(C)(N)Cc2nonc21 + [H] (hydrogen atom) | 100.8 |
| C-H | CCC(C)(C[N+](=O)[O-])C1(N)[CH]C(C)(N)Cc2nonc21 + [H] (hydrogen atom) | 100.0 |
| C-H | [CH2]CC(C)(C[N+](=O)[O-])C1(N)CC(C)(N)Cc2nonc21 + [H] (hydrogen atom) | 100.0 |
| C-H | CCC(C)([CH][N+](=O)[O-])C1(N)CC(C)(N)Cc2nonc21 + [H] (hydrogen atom) | 98.5 |
| C-H | C[CH]C(C)(C[N+](=O)[O-])C1(N)CC(C)(N)Cc2nonc21 + [H] (hydrogen atom) | 97.2 |
| C-H | CCC(C)(C[N+](=O)[O-])C1(N)CC(C)(N)[CH]c2nonc21 + [H] (hydrogen atom) | 92.6 |
| C-C | [CH3] (methyl radical) + [CH2]C(C)(C[N+](=O)[O-])C1(N)CC(C)(N)Cc2nonc21 | 87.2 |
| C-N | CCC(C)(C[N+](=O)[O-])C1(N)C[C](C)Cc2nonc21 + [NH2] (amino radical) | 86.7 |
| C-C | CCC(C)(C[N+](=O)[O-])C1(N)C[C](N)Cc2nonc21 + [CH3] (methyl radical) | 84.5 |
| C-C | CC[C](C)C1(N)CC(C)(N)Cc2nonc21 + [CH2][N+](=O)[O-] | 84.1 |
| C-C | CC[C](C[N+](=O)[O-])C1(N)CC(C)(N)Cc2nonc21 + [CH3] (methyl radical) | 82.3 |
| C-C | [CH2]C (ethyl radical) + C[C](C[N+](=O)[O-])C1(N)CC(C)(N)Cc2nonc21 | 80.7 |
| C-N | CCC(C)(C[N+](=O)[O-])[C]1CC(C)(N)Cc2nonc21 + [NH2] (amino radical) | 72.0 |
| C-C | CC[C](C)C[N+](=O)[O-] + CC1(N)C[C](N)c2nonc2C1 | 60.0 |

## C=CC(OC(=O)CCc1ccccc1)C(C)(C)C

| bond | radicals formed | bond dissociation enthalpy (kcal/mol) |
| --- | --- | --- |
| C-H | C=CC(OC(=O)CCc1cc[c]cc1)C(C)(C)C + [H] (hydrogen atom) | 112.9 |
| C-H | C=CC(OC(=O)CCc1c[c]ccc1)C(C)(C)C + [H] (hydrogen atom) | 112.5 |
| C-H | C=CC(OC(=O)CCc1[c]cccc1)C(C)(C)C + [H] (hydrogen atom) | 112.3 |
| C-H | [CH]=CC(OC(=O)CCc1ccccc1)C(C)(C)C + [H] (hydrogen atom) | 111.5 |
| C-H | C=[C]C(OC(=O)CCc1ccccc1)C(C)(C)C + [H] (hydrogen atom) | 108.8 |
| C-C | [CH2]CC(=O)OC(C=C)C(C)(C)C + [c]1ccccc1 (phenyl radical) | 104.6 |
| C-H | [CH2]C(C)(C)C(C=C)OC(=O)CCc1ccccc1 + [H] (hydrogen atom) | 102.1 |
| C-O | C=CC([O])C(C)(C)C + O=[C]CCc1ccccc1 | 102.0 |
| C-C | [CH]=C (vinyl radical) + CC(C)(C)[CH]OC(=O)CCc1ccccc1 | 99.4 |
| C-H | C=CC(OC(=O)[CH]Cc1ccccc1)C(C)(C)C + [H] (hydrogen atom) | 95.4 |
| C-C | C=CC(O[C]=O)C(C)(C)C + [CH2]Cc1ccccc1 | 94.8 |
| C-H | C=CC(OC(=O)C[CH]c1ccccc1)C(C)(C)C + [H] (hydrogen atom) | 90.1 |
| C-C | C=CC(OC(=O)CCc1ccccc1)[C](C)C + [CH3] (methyl radical) | 88.4 |
| C-H | C=C[C](OC(=O)CCc1ccccc1)C(C)(C)C + [H] (hydrogen atom) | 86.0 |
| C-O | C=C[CH]C(C)(C)C + [O]C(=O)CCc1ccccc1 | 77.4 |
| C-C | [CH2]C(=O)OC(C=C)C(C)(C)C + [CH2]c1ccccc1 (benzyl radical) | 75.8 |
| C-C | C=C[CH]OC(=O)CCc1ccccc1 + C[C](C)C (tert-butyl radical) | 73.2 |

## COC(=N)CCC(=O)O

| bond | radicals formed | bond dissociation enthalpy (kcal/mol) |
| --- | --- | --- |
| O-H | COC(=N)CCC([O])=O + [H] (hydrogen atom) | 110.4 |
| C-O | COC(=N)CC[C]=O + [OH] (hydroxyl radical) | 109.7 |
| C-H | [CH2]OC(=N)CCC(=O)O + [H] (hydrogen atom) | 99.1 |
| N-H | COC(=[N])CCC(=O)O + [H] (hydrogen atom) | 98.4 |
| C-O | C[O] (methoxy radical) + N=[C]CCC(=O)O | 97.8 |
| C-H | COC(=N)C[CH]C(=O)O + [H] (hydrogen atom) | 94.6 |
| C-C | CO[C]=N + [CH2]CC(=O)O | 94.3 |
| C-H | COC(=N)[CH]CC(=O)O + [H] (hydrogen atom) | 92.9 |
| C-C | [CH2]CC(=N)OC + O=[C]O | 92.8 |
| C-C | [CH2]C(=N)OC + [CH2]C(=O)O | 80.0 |
| C-O | [CH3] (methyl radical) + N=C([O])CCC(=O)O | 77.8 |

## CC(=O)N1CCCO1

| bond | radicals formed | bond dissociation enthalpy (kcal/mol) |
| --- | --- | --- |
| C-H | CC(=O)N1C[CH]CO1 + [H] (hydrogen atom) | 99.5 |
| C-H | [CH2]C(=O)N1CCCO1 + [H] (hydrogen atom) | 98.1 |
| C-H | CC(=O)N1CC[CH]O1 + [H] (hydrogen atom) | 95.4 |
| C-H | CC(=O)N1[CH]CCO1 + [H] (hydrogen atom) | 93.1 |
| C-C | [CH3] (methyl radical) + O=[C]N1CCCO1 | 89.9 |
| C-N | C[C]=O (acetyl radical) + C1C[N]OC1 | 72.0 |